Computed reaction enthalpies from bond strengths (gas phase, 298.15 K, bond dissociation enthalpies in kcal/mol, from a machine-learned potential, ±0.5 kcal/mol):

CC=NCCN + CCl -> CC=NCC + NCCl; broken C-C in CC=NCCN 72.2, C-Cl in CCl 83.6; formed C-C in CC=NCC 78.7, C-Cl in NCCl 81.9; ΔH 155.8 - 160.6 = -4.8 kcal/mol